# Electron affinities of radicals (calculated, isolated molecules, 298.15 K, machine-learned potential, ±0.02 eV)

| radical | anion | electron affinity (eV) |
| --- | --- | --- |
| O=C([N]C[N+](=O)[O-])OCC1CC1 | O=C([N-]C[N+](=O)[O-])OCC1CC1 | 3.521 |
| O=C([N]C[N+](=O)[O-])OCCc1ccccc1 | O=C([N-]C[N+](=O)[O-])OCCc1ccccc1 | 3.611 |
| O=C([N]C[N+](=O)[O-])OCCl | O=C([N-]C[N+](=O)[O-])OCCl | 3.912 |